Effects of one substituent, calculated (isolated molecules, 298.15 K, ±3 kJ/mol)

Addition of hydrogen cyanide to the carbonyl group with C#N

| substituent | molecule | product | reaction enthalpy (kJ/mol) |
| --- | --- | --- | --- |
| methoxy | COCC(=O)C(O)OC(F)(F)F | COCC(O)(C#N)C(O)OC(F)(F)F | -52.4 |
| hydroxy | O=C(CO)C(O)OC(F)(F)F | N#CC(O)(CO)C(O)OC(F)(F)F | -50.4 |
| 2-furyl | O=C(Cc1ccco1)C(O)OC(F)(F)F | N#CC(O)(Cc1ccco1)C(O)OC(F)(F)F | -49.1 |
| methyl | CCC(=O)C(O)OC(F)(F)F | CCC(O)(C#N)C(O)OC(F)(F)F | -47.6 |
| cyanomethyl | N#CCCC(=O)C(O)OC(F)(F)F | N#CCCC(O)(C#N)C(O)OC(F)(F)F | -45.4 |

Bond dissociation enthalpy

| substituent | molecule | product | bond dissociation enthalpy (kJ/mol) |
| --- | --- | --- | --- |
| dimethylamino | CN(C)CN(C)C(=O)CCN | [CH2]N(C)C + C[N]C(=O)CCN | 354.4 |
| carboxy | CN(CC(=O)O)C(=O)CCN | C[N]C(=O)CCN + [CH2]C(=O)O | 359.0 |
| H | CN(C)C(=O)CCN | [CH3] + C[N]C(=O)CCN | 372.1 |
| tert-butyl | CN(CC(C)(C)C)C(=O)CCN | C[N]C(=O)CCN + [CH2]C(C)(C)C | 379.9 |
| benzyl | CN(CCc1ccccc1)C(=O)CCN | C[N]C(=O)CCN + [CH2]Cc1ccccc1 | 389.0 |

| substituent | molecule | product | bond dissociation enthalpy (kJ/mol) |
| --- | --- | --- | --- |
| methoxy | COCC(O)CC(F)(F)F | COCC([O])CC(F)(F)F + [H] | 449.2 |
| hydroxymethyl | OCCC(O)CC(F)(F)F | [O]C(CCO)CC(F)(F)F + [H] | 452.8 |
| acetoxy | CC(=O)OCC(O)CC(F)(F)F | CC(=O)OCC([O])CC(F)(F)F + [H] | 455.7 |
| fluoro | OC(CF)CC(F)(F)F | [O]C(CF)CC(F)(F)F + [H] | 456.0 |
| cyano | N#CCC(O)CC(F)(F)F | N#CCC([O])CC(F)(F)F + [H] | 457.4 |